# Calculated geometry and vibrations (isolated molecules, Å, at the energy minimum)

## COCN(c1cnc[nH]1)[C@H]1C[C@](C)(C=O)C1, C11H17N3O2

33
C11H17N3O2
C -2.8981 -0.1558 -1.5965
O -3.0132 -0.6523 -0.2737
C -1.8016 -1.1871 0.2046
N -0.8194 -0.1470 0.4515
C -1.0613 0.5780 1.6229
C -0.2717 0.9928 2.6640
N -1.0198 1.7358 3.5580
C -2.2315 1.7530 3.0686
N -2.3141 1.0730 1.8887
C 0.5593 -0.5657 0.2926
C 0.9446 -1.0978 -1.1023
C 2.2340 -0.2577 -1.0355
C 2.6645 0.5128 -2.2685
C 3.3973 -1.0353 -0.4803
O 3.3779 -2.2042 -0.1803
C 1.5916 0.5668 0.1194
H -2.1617 0.6471 -1.6515
H -2.6083 -0.9575 -2.2812
H -3.8761 0.2211 -1.8792
H -1.3781 -1.8828 -0.5237
H -2.0642 -1.7237 1.1194
H 0.7751 0.8107 2.8238
H -3.0863 2.2279 3.5170
H -3.1219 0.8954 1.3161
H 0.8735 -1.2629 1.0785
H 0.2706 -0.7062 -1.8642
H 1.0727 -2.1714 -1.2138
H 2.9405 -0.1626 -3.0791
H 3.5217 1.1521 -2.0510
H 1.8504 1.1483 -2.6142
H 4.3169 -0.4348 -0.3363
H 2.2214 0.8214 0.9698
H 1.1154 1.4687 -0.2638

Harmonic vibrations (cm^-1): 40, 48, 61, 72, 81, 104, 109, 155, 193, 210, 217, 239, 284, 302, 334, 348, 368, 390, 414, 476, 522, 592, 592, 655, 679, 684, 702, 799, 802, 812, 848, 888, 924, 936, 944, 946, 973, 1001, 1015, 1038, 1070, 1091, 1106, 1126, 1134, 1152, 1170, 1177, 1184, 1220, 1228, 1232, 1241, 1282, 1292, 1292, 1312, 1328, 1342, 1383, 1403, 1410, 1417, 1435, 1454, 1463, 1476, 1488, 1497, 1501, 1505, 1513, 1523, 1527, 1629, 1773, 2904, 2998, 3013, 3024, 3029, 3062, 3066, 3079, 3084, 3103, 3116, 3127, 3139, 3149, 3262, 3272, 3638
Zero-point energy: 731.2 kJ/mol
Entropy at 298.15 K (vibrations below 60 cm^-1 counted as 60): 536.4 J/(mol K)
Rotational constants (GHz): 0.784, 0.345, 0.277

## COCN1[C@@H]2[C@H](O)[C@@H](C)[C@@H](N)N[C@H]2CC[C@H]1N, C11H24N4O2

41
C11H24N4O2
C 1.4523 -2.3306 3.1070
O 1.3868 -1.7625 1.8186
C 0.1468 -2.0893 1.1829
N 0.0368 -1.4655 -0.0928
C -0.1878 -0.0088 0.0073
C -1.6762 0.2266 0.3004
O -2.4573 -0.4879 -0.6419
C -2.0662 1.6984 0.2286
C -1.5421 2.4736 1.4325
C -1.6039 2.2941 -1.1001
N -1.9536 3.6950 -1.1852
N -0.1558 2.0830 -1.2132
C 0.2046 0.6725 -1.2974
C 1.7031 0.5352 -1.5424
C 2.2097 -0.8523 -1.1253
C 1.0705 -1.8689 -1.0787
N 1.5021 -3.2256 -0.8000
H 0.6530 -1.9475 3.7488
H 2.4129 -2.0608 3.5362
H 1.3708 -3.4214 3.0648
H -0.6749 -1.7441 1.8169
H 0.0829 -3.1713 1.0702
H 0.4172 0.4288 0.8099
H -1.9055 -0.1328 1.3112
H -1.9913 -1.3282 -0.7535
H -3.1570 1.7337 0.2329
H -1.9707 3.4740 1.4608
H -1.8249 1.9713 2.3580
H -0.4574 2.5644 1.4081
H -2.1427 1.7764 -1.9021
H -1.3470 4.2374 -0.5831
H -1.8254 4.0368 -2.1280
H 0.1793 2.5572 -2.0445
H -0.3479 0.1736 -2.1070
H 1.9125 0.7230 -2.5975
H 2.2083 1.3137 -0.9692
H 2.9706 -1.2124 -1.8192
H 2.6570 -0.8188 -0.1314
H 0.5848 -1.8960 -2.0573
H 1.9006 -3.6282 -1.6356
H 2.2250 -3.2157 -0.0899

Harmonic vibrations (cm^-1): 36, 51, 78, 111, 119, 137, 166, 177, 199, 204, 223, 230, 256, 277, 290, 309, 324, 343, 371, 378, 411, 442, 452, 480, 499, 528, 563, 588, 598, 645, 711, 733, 797, 806, 823, 846, 858, 873, 904, 950, 958, 979, 1010, 1030, 1034, 1054, 1066, 1091, 1102, 1112, 1122, 1129, 1142, 1155, 1169, 1176, 1185, 1198, 1211, 1221, 1239, 1248, 1260, 1281, 1284, 1313, 1328, 1333, 1339, 1349, 1351, 1362, 1376, 1386, 1390, 1394, 1410, 1419, 1429, 1438, 1446, 1451, 1480, 1490, 1498, 1500, 1504, 1511, 1514, 1525, 1526, 1652, 1662, 2956, 2981, 2993, 3002, 3013, 3028, 3031, 3033, 3041, 3047, 3048, 3064, 3080, 3090, 3104, 3111, 3127, 3138, 3494, 3498, 3502, 3589, 3600, 3705
Zero-point energy: 974.3 kJ/mol
Entropy at 298.15 K (vibrations below 60 cm^-1 counted as 60): 547.7 J/(mol K)
Rotational constants (GHz): 0.770, 0.328, 0.287

## COCN1CCC[C@@H]1SC[C@@](O)(C(=O)OP(C)C)c1cccnn1, C15H24N3O4PS

48
C15H24N3O4PS
C 0.6081 -0.1848 -4.8712
O -0.3563 0.3906 -4.0191
C 0.0912 0.3861 -2.6673
N -0.8956 0.9323 -1.8072
C -1.2209 2.3556 -2.0235
C -2.7503 2.4248 -2.0098
C -3.1460 1.1783 -1.2232
C -2.1300 0.1614 -1.7207
S -1.9691 -1.3504 -0.7334
C -1.4630 -0.6382 0.8496
C -0.4943 -1.5827 1.5548
O -1.0951 -2.8548 1.6584
C 0.8157 -1.7296 0.7784
O 1.3257 -2.8133 0.6152
O 1.3091 -0.5804 0.3578
P 2.8504 -0.5662 -0.3823
C 3.8790 -1.1025 1.0253
C 3.0390 1.2370 -0.1839
C -0.2011 -1.0722 2.9614
C -1.2068 -1.1450 3.9330
C -0.8997 -0.6699 5.1837
C 0.3895 -0.1689 5.3774
N 1.3180 -0.1450 4.4309
N 1.0143 -0.6026 3.2120
H 0.8202 -1.2197 -4.5873
H 0.2059 -0.1647 -5.8798
H 1.5455 0.3802 -4.8472
H 0.3080 -0.6414 -2.3585
H 1.0102 0.9784 -2.5944
H -0.8127 2.7059 -2.9714
H -0.7892 2.9540 -1.2182
H -3.1321 2.3494 -3.0281
H -3.1246 3.3482 -1.5728
H -3.0102 1.3440 -0.1530
H -4.1678 0.8494 -1.3951
H -2.4396 -0.2247 -2.6990
H -0.9693 0.3131 0.6501
H -2.3304 -0.4822 1.4906
H -0.4028 -3.4903 1.4271
H 3.5305 -0.6507 1.9538
H 3.8585 -2.1855 1.1116
H 4.9027 -0.7847 0.8200
H 4.0495 1.5093 -0.4908
H 2.3329 1.7586 -0.8277
H 2.8776 1.5370 0.8507
H -2.1663 -1.5788 3.6932
H -1.6125 -0.6862 5.9949
H 0.7039 0.2218 6.3350

Harmonic vibrations (cm^-1): 16, 26, 31, 38, 50, 54, 63, 69, 77, 103, 105, 119, 134, 150, 166, 174, 178, 210, 213, 215, 245, 246, 254, 272, 277, 292, 326, 335, 346, 369, 373, 382, 434, 448, 472, 480, 550, 585, 600, 638, 652, 679, 696, 722, 743, 746, 753, 768, 786, 820, 839, 844, 869, 877, 883, 898, 909, 918, 938, 965, 968, 974, 977, 979, 1014, 1035, 1052, 1056, 1057, 1073, 1115, 1127, 1132, 1143, 1170, 1180, 1183, 1208, 1212, 1221, 1226, 1242, 1257, 1263, 1287, 1290, 1308, 1309, 1312, 1323, 1328, 1331, 1352, 1366, 1394, 1410, 1425, 1447, 1451, 1462, 1463, 1470, 1474, 1482, 1488, 1492, 1500, 1503, 1510, 1521, 1530, 1600, 1627, 1763, 2992, 2998, 3004, 3026, 3033, 3033, 3047, 3051, 3052, 3055, 3059, 3083, 3117, 3118, 3122, 3126, 3129, 3135, 3140, 3152, 3191, 3205, 3217, 3710
Zero-point energy: 1024.6 kJ/mol
Entropy at 298.15 K (vibrations below 60 cm^-1 counted as 60): 731.2 J/(mol K)
Rotational constants (GHz): 0.286, 0.156, 0.127

## COCN1CCC[C@@H]2C[C@@H](CCO)C[C@@H]21, C12H23NO2

38
C12H23NO2
C -1.0791 -0.1706 3.3520
O -1.5417 -1.4305 2.9072
C -1.7921 -1.4492 1.5279
N -0.5726 -1.3325 0.7541
C 0.1940 -2.5703 0.8824
C 1.5619 -2.4320 0.2477
C 1.4051 -2.1154 -1.2319
C 0.4807 -0.9246 -1.4411
C 1.0923 0.4402 -1.0681
C -0.0725 1.3104 -0.5439
C -0.1662 2.6858 -1.1885
C 0.9981 3.5848 -0.8200
O 0.9077 4.8733 -1.4113
C -1.3208 0.4544 -0.7888
C -0.8329 -0.9863 -0.6445
H -0.9471 -0.2446 4.4275
H -1.8136 0.6113 3.1320
H -0.1316 0.0924 2.8799
H -2.4654 -0.6335 1.2563
H -2.2985 -2.4052 1.3388
H 0.2767 -2.7941 1.9445
H -0.3498 -3.4080 0.4095
H 2.1089 -1.6381 0.7592
H 2.1270 -3.3552 0.3821
H 0.9834 -2.9912 -1.7330
H 2.3728 -1.9194 -1.6981
H 0.1920 -0.8898 -2.4947
H 1.5651 0.8920 -1.9425
H 1.8666 0.3262 -0.3101
H 0.0431 1.4388 0.5348
H -1.0943 3.1804 -0.8923
H -0.2020 2.5659 -2.2778
H 1.0084 3.7567 0.2559
H 1.9465 3.1068 -1.0848
H 0.8909 4.7596 -2.3632
H -1.6638 0.5913 -1.8186
H -2.1476 0.7286 -0.1361
H -1.5293 -1.7087 -1.1020

Harmonic vibrations (cm^-1): 30, 47, 55, 83, 102, 126, 143, 161, 181, 235, 257, 270, 301, 330, 353, 367, 385, 416, 460, 465, 500, 558, 580, 656, 709, 788, 820, 847, 874, 882, 884, 920, 946, 952, 966, 993, 1021, 1033, 1054, 1056, 1073, 1095, 1110, 1115, 1132, 1139, 1149, 1163, 1177, 1182, 1185, 1196, 1224, 1243, 1262, 1269, 1285, 1296, 1299, 1317, 1322, 1331, 1338, 1350, 1365, 1370, 1373, 1381, 1386, 1400, 1405, 1419, 1430, 1434, 1473, 1483, 1489, 1492, 1493, 1495, 1504, 1512, 1519, 1524, 1524, 2906, 2927, 2976, 2998, 3000, 3013, 3019, 3028, 3035, 3042, 3043, 3046, 3060, 3062, 3069, 3076, 3089, 3094, 3097, 3102, 3109, 3142, 3842
Zero-point energy: 911.0 kJ/mol
Entropy at 298.15 K (vibrations below 60 cm^-1 counted as 60): 522.2 J/(mol K)
Rotational constants (GHz): 0.820, 0.361, 0.291

## COCN1CCC[C@@H]2C[C@H](CCO)C[C@H]21, C12H23NO2

38
C12H23NO2
C 0.4705 -4.0450 1.3414
O 0.8826 -2.7639 0.9319
C 0.7368 -2.6046 -0.4755
N 1.1392 -1.3081 -0.9011
C 2.5699 -1.0678 -0.6908
C 3.0051 0.2513 -1.3148
C 2.1935 1.4215 -0.7595
C 0.7235 1.1072 -0.9447
C -0.3154 2.0281 -0.3229
C -1.6133 1.1811 -0.3140
C -2.4505 1.3904 0.9416
C -2.9318 2.8208 1.0916
O -3.7048 3.0199 2.2663
C -1.1444 -0.2911 -0.4818
C 0.3668 -0.2271 -0.3054
H 1.0700 -4.8272 0.8645
H -0.5829 -4.2203 1.0987
H 0.6012 -4.1042 2.4176
H 1.3536 -3.3527 -0.9865
H -0.3120 -2.7692 -0.7439
H 3.1179 -1.8971 -1.1408
H 2.8065 -1.0579 0.3822
H 2.8627 0.1948 -2.3963
H 4.0705 0.3967 -1.1301
H 2.4041 1.5432 0.3080
H 2.4713 2.3540 -1.2540
H 0.5172 1.0089 -2.0176
H -0.4302 2.9708 -0.8574
H -0.0194 2.2662 0.7039
H -2.2228 1.4582 -1.1775
H -1.8682 1.1145 1.8252
H -3.3210 0.7266 0.9112
H -3.4984 3.1163 0.2015
H -2.0872 3.5016 1.1816
H -4.4570 2.4266 2.2280
H -1.6304 -0.9540 0.2347
H -1.3672 -0.6561 -1.4864
H 0.5938 -0.1523 0.7714

Harmonic vibrations (cm^-1): 27, 54, 71, 95, 107, 111, 141, 188, 193, 207, 257, 261, 296, 313, 324, 350, 394, 426, 437, 472, 480, 523, 565, 628, 670, 787, 807, 854, 867, 884, 916, 934, 941, 970, 972, 1005, 1032, 1052, 1061, 1065, 1079, 1095, 1098, 1123, 1133, 1144, 1157, 1170, 1178, 1184, 1204, 1220, 1230, 1243, 1245, 1264, 1278, 1290, 1300, 1317, 1321, 1330, 1344, 1347, 1358, 1376, 1380, 1384, 1392, 1396, 1410, 1421, 1429, 1432, 1481, 1486, 1491, 1495, 1499, 1500, 1504, 1508, 1516, 1524, 1524, 2931, 2972, 2987, 2995, 3000, 3001, 3009, 3016, 3021, 3028, 3035, 3036, 3042, 3044, 3062, 3070, 3073, 3088, 3091, 3094, 3105, 3140, 3844
Zero-point energy: 910.5 kJ/mol
Entropy at 298.15 K (vibrations below 60 cm^-1 counted as 60): 523.0 J/(mol K)
Rotational constants (GHz): 0.813, 0.334, 0.257

## COCN1CSC[C@@H]2[C@@H](CC[C@H](N[C@@H]3C[C@@H]3Cl)[C@@H]2C(F)(F)F)C1, C15H24ClF3N2OS

47
C15H24ClF3N2OS
C 3.1674 -5.4072 -0.1263
O 2.2929 -4.3607 -0.4804
C 2.8830 -3.0906 -0.2349
N 1.9978 -2.0356 -0.5885
C 1.7006 -1.9933 -2.0090
S 1.4669 -0.3316 -2.6879
C 0.2399 0.3394 -1.5409
C 0.8189 0.5787 -0.1326
C 0.5203 -0.5773 0.8365
C -0.9182 -0.5432 1.3523
C -1.2725 0.7903 1.9968
C -1.0491 1.9571 1.0254
N -1.9781 1.9949 -0.1006
C -3.3268 2.2926 0.2591
C -4.1970 2.8843 -0.8186
C -3.7479 3.7356 0.3255
Cl -2.5839 5.0074 0.0488
C 0.4116 1.8934 0.5630
C 0.8859 3.1393 -0.1607
F 0.3226 3.3601 -1.3493
F 2.2126 3.0763 -0.3704
F 0.6670 4.2304 0.5867
C 0.7996 -1.9595 0.2435
H 3.4364 -5.3573 0.9335
H 4.0858 -5.3755 -0.7202
H 2.6514 -6.3429 -0.3185
H 3.1329 -3.0085 0.8288
H 3.8050 -3.0006 -0.8193
H 2.5441 -2.3960 -2.5679
H 0.8197 -2.5973 -2.2463
H -0.0748 1.2677 -2.0095
H -0.6282 -0.3246 -1.5234
H 1.9008 0.6181 -0.2562
H 1.1885 -0.4362 1.6939
H -1.0686 -1.3577 2.0646
H -1.6029 -0.7448 0.5212
H -2.3074 0.7861 2.3414
H -0.6484 0.9475 2.8807
H -1.1933 2.8971 1.5612
H -1.9464 1.1435 -0.6434
H -3.8250 1.6549 0.9857
H -5.2384 2.6061 -0.8706
H -3.6997 3.0647 -1.7596
H -4.4681 4.0116 1.0784
H 1.0042 1.9227 1.4837
H 0.8901 -2.6747 1.0625
H -0.0716 -2.2848 -0.3382

Harmonic vibrations (cm^-1): 23, 27, 49, 52, 60, 68, 87, 97, 104, 114, 128, 169, 189, 194, 215, 221, 255, 265, 287, 302, 305, 314, 318, 331, 349, 374, 420, 454, 463, 482, 504, 523, 545, 552, 585, 603, 629, 689, 693, 716, 721, 771, 788, 806, 814, 836, 864, 880, 881, 901, 930, 945, 955, 968, 972, 977, 999, 1035, 1044, 1056, 1069, 1077, 1101, 1110, 1120, 1128, 1135, 1139, 1160, 1164, 1171, 1182, 1183, 1196, 1214, 1226, 1228, 1233, 1244, 1251, 1265, 1272, 1306, 1311, 1317, 1325, 1328, 1334, 1337, 1358, 1370, 1379, 1380, 1392, 1401, 1408, 1415, 1417, 1424, 1427, 1474, 1476, 1478, 1482, 1492, 1497, 1501, 1502, 1509, 1517, 1531, 2987, 2990, 2997, 3001, 3007, 3013, 3027, 3031, 3032, 3036, 3050, 3062, 3068, 3076, 3078, 3080, 3087, 3106, 3140, 3143, 3150, 3205, 3248, 3550
Zero-point energy: 1028.9 kJ/mol
Entropy at 298.15 K (vibrations below 60 cm^-1 counted as 60): 665.7 J/(mol K)
Rotational constants (GHz): 0.432, 0.115, 0.106